Bond dissociation enthalpy by substituent (computed, isolated molecules, 298.15 K, ±0.02 eV)

{"substituent": "amino", "molecule": "N#CC(O)(CN)CCO", "product": "N#CC([O])(CN)CCO + [H]", "bond_dissociation_enthalpy_ev": 4.760}
{"substituent": "2-thienyl", "molecule": "N#CC(O)(CCO)Cc1cccs1", "product": "N#CC([O])(CCO)Cc1cccs1 + [H]", "bond_dissociation_enthalpy_ev": 4.773}
{"substituent": "H", "molecule": "CC(O)(C#N)CCO", "product": "CC([O])(C#N)CCO + [H]", "bond_dissociation_enthalpy_ev": 4.779}
{"substituent": "cyclobutyl", "molecule": "N#CC(O)(CCO)CC1CCC1", "product": "N#CC([O])(CCO)CC1CCC1 + [H]", "bond_dissociation_enthalpy_ev": 4.779}
{"substituent": "mercapto", "molecule": "N#CC(O)(CS)CCO", "product": "N#CC([O])(CS)CCO + [H]", "bond_dissociation_enthalpy_ev": 4.819}
{"substituent": "4-pyridyl", "molecule": "N#CC(O)(CCO)Cc1ccncc1", "product": "N#CC([O])(CCO)Cc1ccncc1 + [H]", "bond_dissociation_enthalpy_ev": 4.835}

{"substituent": "carbamoyl", "molecule": "CC(C)(CS(C)(=O)=O)C(N)=O", "product": "[CH2]C(C)(CS(C)(=O)=O)C(N)=O + [H]", "bond_dissociation_enthalpy_ev": 4.396}
{"substituent": "phenyl", "molecule": "CC(C)(CS(C)(=O)=O)c1ccccc1", "product": "[CH2]C(C)(CS(C)(=O)=O)c1ccccc1 + [H]", "bond_dissociation_enthalpy_ev": 4.424}
{"substituent": "H", "molecule": "CC(C)CS(C)(=O)=O", "product": "[CH2]C(C)CS(C)(=O)=O + [H]", "bond_dissociation_enthalpy_ev": 4.426}
{"substituent": "methoxy", "molecule": "COC(C)(C)CS(C)(=O)=O", "product": "[CH2]C(C)(CS(C)(=O)=O)OC + [H]", "bond_dissociation_enthalpy_ev": 4.438}
{"substituent": "aminomethyl", "molecule": "CC(C)(CN)CS(C)(=O)=O", "product": "[CH2]C(C)(CN)CS(C)(=O)=O + [H]", "bond_dissociation_enthalpy_ev": 4.441}
{"substituent": "ethyl", "molecule": "CCC(C)(C)CS(C)(=O)=O", "product": "[CH2]C(C)(CC)CS(C)(=O)=O + [H]", "bond_dissociation_enthalpy_ev": 4.443}
{"substituent": "benzyl", "molecule": "CC(C)(Cc1ccccc1)CS(C)(=O)=O", "product": "[CH2]C(C)(Cc1ccccc1)CS(C)(=O)=O + [H]", "bond_dissociation_enthalpy_ev": 4.454}
{"substituent": "acetoxy", "molecule": "CC(=O)OC(C)(C)CS(C)(=O)=O", "product": "[CH2]C(C)(CS(C)(=O)=O)OC(C)=O + [H]", "bond_dissociation_enthalpy_ev": 4.461}
{"substituent": "fluoro", "molecule": "CC(C)(F)CS(C)(=O)=O", "product": "[CH2]C(C)(F)CS(C)(=O)=O + [H]", "bond_dissociation_enthalpy_ev": 4.480}
{"substituent": "ethynyl", "molecule": "C#CC(C)(C)CS(C)(=O)=O", "product": "C#CC([CH2])(C)CS(C)(=O)=O + [H]", "bond_dissociation_enthalpy_ev": 4.489}
{"substituent": "acetamido", "molecule": "CC(=O)NC(C)(C)CS(C)(=O)=O", "product": "[CH2]C(C)(CS(C)(=O)=O)NC(C)=O + [H]", "bond_dissociation_enthalpy_ev": 4.496}
{"substituent": "nitro", "molecule": "CC(C)(CS(C)(=O)=O)[N+](=O)[O-]", "product": "[CH2]C(C)(CS(C)(=O)=O)[N+](=O)[O-] + [H]", "bond_dissociation_enthalpy_ev": 4.497}